# Conformers (calculated, isolated molecules, atoms numbered as in the SMILES, hydrogens last, machine-learned potential, ±0.1 kcal/mol)

## C=C/C=C/C(=O)[C@H]1CO1

conformer: shape | energy above the lowest (kcal/mol)
1: C1-C2-C3-C4 180°; C3-C4-C5-O6 -4°; C4-C5-C7-C8 -48° | 0.00
2: C1-C2-C3-C4 180°; C3-C4-C5-O6 0°; C4-C5-C7-C8 141° | 2.34
3: C1-C2-C3-C4 -180°; C3-C4-C5-O6 -178°; C4-C5-C7-C8 148° | 2.71
4: C1-C2-C3-C4 -179°; C3-C4-C5-O6 -173°; C4-C5-C7-C8 -140° | 2.80
5: C1-C2-C3-C4 29°; C3-C4-C5-O6 -176°; C4-C5-C7-C8 -138° | 5.85

17
C=C/C=C/C(=O)[C@H]1CO1 conformer 1, 0.00 kcal/mol
C -0.764 -2.890 -2.157
C -0.532 -2.193 -1.038
C -0.019 -0.839 -1.053
C 0.215 -0.114 0.053
C 0.740 1.262 -0.054
O 1.046 1.785 -1.109
C 0.870 2.053 1.211
C -0.254 2.098 2.156
O 0.906 1.328 2.441
H -0.571 -2.458 -3.130
H -1.146 -3.899 -2.125
H -0.728 -2.639 -0.070
H 0.191 -0.386 -2.016
H 0.037 -0.516 1.041
H 1.538 2.902 1.145
H -0.384 2.983 2.765
H -1.145 1.523 1.941

17
C=C/C=C/C(=O)[C@H]1CO1 conformer 2, 2.34 kcal/mol
C 3.087 1.903 1.302
C 2.012 1.747 0.519
C 1.100 0.633 0.663
C 0.010 0.445 -0.101
C -0.874 -0.718 0.116
O -0.678 -1.549 0.979
C -2.041 -0.850 -0.823
C -2.404 -2.196 -1.287
O -3.178 -1.528 -0.306
H 3.311 1.189 2.083
H 3.759 2.739 1.180
H 1.799 2.470 -0.259
H 1.306 -0.096 1.439
H -0.242 1.145 -0.888
H -2.267 0.003 -1.453
H -2.876 -2.309 -2.254
H -1.823 -3.028 -0.911

17
C=C/C=C/C(=O)[C@H]1CO1 conformer 3, 2.71 kcal/mol
C -2.315 -0.931 2.497
C -1.479 0.047 2.127
C -0.610 -0.055 0.971
C 0.234 0.924 0.601
C 1.149 0.891 -0.551
O 1.896 1.825 -0.768
C 1.147 -0.294 -1.480
C 1.450 -0.045 -2.895
O 2.420 -0.617 -2.032
H -2.374 -1.855 1.938
H -2.953 -0.828 3.362
H -1.432 0.967 2.698
H -0.668 -0.979 0.409
H 0.288 1.841 1.177
H 0.546 -1.154 -1.222
H 1.657 0.976 -3.188
H 1.044 -0.713 -3.643

17
C=C/C=C/C(=O)[C@H]1CO1 conformer 4, 2.80 kcal/mol
C -2.292 0.501 -2.457
C -1.933 -0.413 -1.546
C -0.876 -0.185 -0.582
C -0.488 -1.100 0.324
C 0.600 -0.871 1.283
O 1.015 -1.761 2.002
C 1.193 0.516 1.359
C 2.629 0.676 1.523
O 2.009 0.889 0.244
H -1.795 1.461 -2.507
H -3.080 0.308 -3.168
H -2.436 -1.372 -1.511
H -0.372 0.775 -0.625
H -0.949 -2.079 0.369
H 0.525 1.297 1.709
H 3.013 1.571 1.992
H 3.239 -0.214 1.591

## C=C/C=C/C(=O)C=C

1: C1-C2-C3-C4 -180°; C3-C4-C5-O6 0°; C4-C5-C7-C8 -180° | 0.00
2: C1-C2-C3-C4 -180°; C3-C4-C5-O6 -3°; C4-C5-C7-C8 -7° | 0.19
3: C1-C2-C3-C4 180°; C3-C4-C5-O6 -175°; C4-C5-C7-C8 -173° | 0.40
4: C1-C2-C3-C4 -179°; C3-C4-C5-O6 -153°; C4-C5-C7-C8 32° | 1.34
5: C1-C2-C3-C4 30°; C3-C4-C5-O6 2°; C4-C5-C7-C8 -179° | 3.11

16
C=C/C=C/C(=O)C=C conformer 1, 0.00 kcal/mol
C 0.665 2.718 2.380
C 0.934 1.557 1.770
C 0.080 0.994 0.746
C 0.323 -0.169 0.121
C -0.594 -0.687 -0.920
O -1.598 -0.082 -1.256
C -0.224 -1.990 -1.537
C -0.979 -2.540 -2.489
H -0.218 3.288 2.123
H 1.316 3.120 3.141
H 1.823 0.998 2.038
H -0.812 1.545 0.465
H 1.199 -0.756 0.368
H 0.679 -2.475 -1.188
H -0.718 -3.485 -2.941
H -1.877 -2.036 -2.820

16
C=C/C=C/C(=O)C=C conformer 2, 0.19 kcal/mol
C 3.353 0.315 1.055
C 2.110 -0.173 0.953
C 1.089 0.448 0.136
C -0.165 -0.020 0.021
C -1.155 0.680 -0.828
O -0.878 1.719 -1.406
C -2.516 0.112 -0.986
C -2.921 -1.077 -0.534
H 3.643 1.209 0.520
H 4.098 -0.165 1.671
H 1.835 -1.070 1.497
H 1.351 1.345 -0.413
H -0.461 -0.910 0.560
H -3.188 0.749 -1.547
H -2.268 -1.741 0.014
H -3.928 -1.423 -0.714

16
C=C/C=C/C(=O)C=C conformer 3, 0.40 kcal/mol
C 0.186 2.982 -1.560
C -0.572 1.889 -1.403
C -0.193 0.787 -0.540
C -0.948 -0.313 -0.378
C -0.614 -1.478 0.462
O -1.351 -2.451 0.453
C 0.616 -1.456 1.302
C 1.006 -2.552 1.954
H 1.127 3.085 -1.037
H -0.117 3.791 -2.207
H -1.512 1.799 -1.933
H 0.753 0.888 -0.022
H -1.888 -0.411 -0.908
H 1.186 -0.542 1.378
H 1.894 -2.556 2.568
H 0.428 -3.462 1.871

16
C=C/C=C/C(=O)C=C conformer 4, 1.34 kcal/mol
C -2.553 -1.640 -0.539
C -1.582 -1.426 0.358
C -0.413 -0.616 0.076
C 0.577 -0.417 0.963
C 1.834 0.309 0.686
O 2.839 0.035 1.322
C 1.904 1.370 -0.352
C 0.898 2.186 -0.677
H -2.500 -1.210 -1.530
H -3.414 -2.247 -0.303
H -1.649 -1.867 1.345
H -0.346 -0.179 -0.914
H 0.546 -0.897 1.934
H 2.895 1.519 -0.761
H -0.082 2.084 -0.234
H 1.049 2.996 -1.376

## C=C/C=C\C(=O)C=C

1: C1-C2-C3-C4 -180°; C3-C4-C5-O6 0°; C4-C5-C7-C8 180° | 0.00
2: C1-C2-C3-C4 -179°; C3-C4-C5-O6 0°; C4-C5-C7-C8 0° | 0.45
3: C1-C2-C3-C4 -178°; C3-C4-C5-O6 -145°; C4-C5-C7-C8 -171° | 2.31
4: C1-C2-C3-C4 180°; C3-C4-C5-O6 126°; C4-C5-C7-C8 -11° | 2.32
5: C1-C2-C3-C4 -39°; C3-C4-C5-O6 141°; C4-C5-C7-C8 -178° | 4.83

16
C=C/C=C\C(=O)C=C conformer 1, 0.00 kcal/mol
C 2.194 1.399 -2.275
C 1.210 0.937 -1.490
C 1.510 0.111 -0.337
C 0.641 -0.426 0.543
C -0.831 -0.285 0.519
O -1.434 0.361 -0.323
C -1.558 -0.995 1.609
C -2.888 -0.943 1.696
H 3.231 1.166 -2.065
H 1.987 2.013 -3.138
H 0.176 1.166 -1.695
H 2.564 -0.090 -0.175
H 1.043 -1.024 1.351
H -0.974 -1.556 2.327
H -3.420 -1.457 2.482
H -3.452 -0.377 0.969

16
C=C/C=C\C(=O)C=C conformer 2, 0.45 kcal/mol
C 2.589 2.256 -0.230
C 1.432 1.588 -0.340
C 1.222 0.346 0.379
C 0.132 -0.450 0.369
C -1.106 -0.212 -0.403
O -1.262 0.759 -1.129
C -2.217 -1.193 -0.299
C -2.228 -2.311 0.431
H 3.392 1.885 0.394
H 2.757 3.182 -0.759
H 0.632 1.956 -0.963
H 2.053 0.028 1.000
H 0.166 -1.341 0.978
H -3.076 -0.920 -0.899
H -1.393 -2.619 1.042
H -3.095 -2.956 0.432

16
C=C/C=C\C(=O)C=C conformer 3, 2.31 kcal/mol
C -0.029 -2.914 0.021
C 0.117 -1.584 -0.044
C 1.001 -0.865 0.859
C 1.210 0.463 0.926
C 0.566 1.525 0.116
O 1.216 2.507 -0.199
C -0.875 1.407 -0.244
C -1.430 2.248 -1.118
H -0.675 -3.443 -0.663
H 0.501 -3.497 0.762
H -0.411 -1.029 -0.806
H 1.589 -1.492 1.520
H 1.985 0.836 1.584
H -1.460 0.640 0.245
H -2.479 2.189 -1.368
H -0.827 3.011 -1.590

16
C=C/C=C\C(=O)C=C conformer 4, 2.32 kcal/mol
C -0.185 -0.683 -2.647
C -0.290 -0.186 -1.408
C -0.946 -0.914 -0.334
C -1.094 -0.509 0.938
C -0.651 0.792 1.518
O -1.464 1.489 2.098
C 0.769 1.210 1.468
C 1.776 0.406 1.119
H 0.294 -0.127 -3.439
H -0.582 -1.660 -2.891
H 0.113 0.794 -1.190
H -1.395 -1.861 -0.616
H -1.687 -1.108 1.617
H 0.945 2.219 1.818
H 1.597 -0.609 0.791
H 2.800 0.748 1.159

## C=C/C=C/C(=O)C=O

1: C1-C2-C3-C4 180°; C3-C4-C5-O6 0°; C4-C5-C7-O8 -1° | 0.00
2: C1-C2-C3-C4 -180°; C3-C4-C5-O6 180°; C4-C5-C7-O8 0° | 0.86
3: C1-C2-C3-C4 26°; C3-C4-C5-O6 0°; C4-C5-C7-O8 0° | 3.08
4: C1-C2-C3-C4 -29°; C3-C4-C5-O6 -178°; C4-C5-C7-O8 -2° | 4.01

14
C=C/C=C/C(=O)C=O conformer 1, 0.00 kcal/mol
C 1.359 2.631 0.848
C 1.094 1.319 0.901
C 0.163 0.676 -0.000
C -0.121 -0.638 0.029
C -1.082 -1.215 -0.917
O -1.683 -0.597 -1.776
C -1.352 -2.711 -0.814
O -0.806 -3.429 -0.015
H 2.058 3.092 1.530
H 0.878 3.267 0.118
H 1.584 0.695 1.638
H -0.335 1.294 -0.741
H 0.338 -1.308 0.742
H -2.094 -3.075 -1.543

14
C=C/C=C/C(=O)C=O conformer 2, 0.86 kcal/mol
C -2.496 0.495 1.330
C -1.858 0.050 0.240
C -0.413 0.046 0.133
C 0.229 -0.401 -0.964
C 1.678 -0.442 -1.149
O 2.185 -0.869 -2.173
C 2.674 0.036 -0.091
O 2.404 0.497 0.988
H -3.574 0.491 1.393
H -1.945 0.872 2.181
H -2.421 -0.325 -0.606
H 0.154 0.420 0.974
H -0.330 -0.777 -1.814
H 3.712 -0.093 -0.441

14
C=C/C=C/C(=O)C=O conformer 3, 3.08 kcal/mol
C -2.027 0.396 1.669
C -1.363 -0.743 1.440
C -0.385 -0.927 0.373
C 0.347 0.052 -0.185
C 1.282 -0.254 -1.274
O 1.478 -1.358 -1.747
C 2.075 0.907 -1.860
O 1.966 2.044 -1.473
H -2.740 0.470 2.476
H -1.889 1.267 1.044
H -1.571 -1.608 2.056
H -0.225 -1.935 0.008
H 0.294 1.079 0.146
H 2.757 0.610 -2.672

14
C=C/C=C/C(=O)C=O conformer 4, 4.01 kcal/mol
C -0.749 0.335 2.572
C 0.402 0.235 1.898
C 0.501 0.144 0.443
C -0.453 -0.399 -0.336
C -0.413 -0.479 -1.796
O -1.332 -0.958 -2.438
C 0.764 0.018 -2.638
O 1.758 0.560 -2.227
H -0.759 0.399 3.650
H -1.701 0.376 2.061
H 1.337 0.255 2.443
H 1.400 0.526 -0.020
H -1.345 -0.835 0.097
H 0.591 -0.178 -3.709

## C=C/C=C/C(=O)CC(=O)O

1: C1-C2-C3-C4 180°; C3-C4-C5-O6 180°; C4-C5-C7-C8 -180°; C5-C7-C8-O9 180°; C7-C8-O10-H18 0°; hydrogen bond O10-H···O6 1.70 Å | 0.00
2: C1-C2-C3-C4 179°; C3-C4-C5-O6 -176°; C4-C5-C7-C8 64°; C5-C7-C8-O9 -118°; C7-C8-O10-H18 -179° | 0.54
3: C1-C2-C3-C4 -180°; C3-C4-C5-O6 -180°; C4-C5-C7-C8 178°; C5-C7-C8-O9 -97°; C7-C8-O10-H18 -177° | 1.13
4: C1-C2-C3-C4 -179°; C3-C4-C5-O6 5°; C4-C5-C7-C8 -65°; C5-C7-C8-O9 10°; C7-C8-O10-H18 -180° | 1.34
5: C1-C2-C3-C4 180°; C3-C4-C5-O6 -179°; C4-C5-C7-C8 77°; C5-C7-C8-O9 -5°; C7-C8-O10-H18 -179° | 1.44

18
C=C/C=C/C(=O)CC(=O)O conformer 1, 0.00 kcal/mol
C 3.622 -0.581 -0.330
C 2.694 0.382 -0.391
C 1.286 0.122 -0.176
C 0.340 1.077 -0.227
C -1.092 0.841 -0.013
O -1.869 1.786 -0.080
C -1.564 -0.566 0.284
C -3.053 -0.824 0.506
O -3.433 -1.938 0.741
O -3.883 0.210 0.428
H 3.350 -1.605 -0.112
H 4.668 -0.366 -0.493
H 2.982 1.404 -0.608
H 1.011 -0.905 0.036
H 0.601 2.107 -0.438
H -1.050 -0.933 1.172
H -1.254 -1.223 -0.529
H -3.356 1.013 0.230

18
C=C/C=C/C(=O)CC(=O)O conformer 2, 0.54 kcal/mol
C -0.148 -0.284 3.277
C -0.274 0.650 2.326
C 0.108 0.418 0.947
C -0.041 1.341 -0.021
C 0.337 1.143 -1.429
O 0.237 2.048 -2.232
C 0.879 -0.215 -1.868
C -0.138 -1.318 -1.733
O -0.034 -2.286 -1.025
O -1.209 -1.094 -2.514
H -0.442 -0.092 4.297
H 0.251 -1.263 3.045
H -0.679 1.625 2.570
H 0.519 -0.558 0.717
H -0.454 2.317 0.201
H 1.749 -0.491 -1.278
H 1.155 -0.113 -2.915
H -1.817 -1.829 -2.364

18
C=C/C=C/C(=O)CC(=O)O conformer 3, 1.13 kcal/mol
C -2.301 -2.142 2.043
C -1.634 -0.982 2.085
C -0.824 -0.500 0.984
C -0.149 0.661 1.012
C 0.672 1.179 -0.095
O 1.253 2.239 0.007
C 0.761 0.355 -1.375
C 1.604 1.068 -2.394
O 1.177 1.756 -3.280
O 2.915 0.840 -2.199
H -2.258 -2.778 1.169
H -2.901 -2.477 2.876
H -1.688 -0.355 2.967
H -0.782 -1.133 0.104
H -0.182 1.302 1.884
H 1.189 -0.621 -1.146
H -0.236 0.216 -1.787
H 3.385 1.372 -2.854

18
C=C/C=C/C(=O)CC(=O)O conformer 4, 1.34 kcal/mol
C -3.760 -1.098 -0.630
C -2.478 -0.808 -0.884
C -1.601 -0.215 0.104
C -0.317 0.103 -0.126
C 0.511 0.717 0.932
O 0.113 0.884 2.067
C 1.899 1.187 0.541
C 2.810 0.059 0.134
O 2.480 -1.079 -0.066
O 4.081 0.486 0.009
H -4.399 -1.541 -1.379
H -4.192 -0.894 0.341
H -2.057 -1.018 -1.860
H -2.008 -0.015 1.090
H 0.139 -0.084 -1.089
H 2.344 1.726 1.374
H 1.834 1.874 -0.306
H 4.602 -0.283 -0.252

## C=C/C=C/C(=O)COC

1: C1-C2-C3-C4 -180°; C3-C4-C5-O6 0°; C4-C5-C7-O8 0°; C5-C7-O8-C9 -180° | 0.00
2: C1-C2-C3-C4 179°; C3-C4-C5-O6 -4°; C4-C5-C7-O8 -30°; C5-C7-O8-C9 -72° | 0.04
3: C1-C2-C3-C4 -180°; C3-C4-C5-O6 -173°; C4-C5-C7-O8 48°; C5-C7-O8-C9 66° | 0.43
4: C1-C2-C3-C4 180°; C3-C4-C5-O6 -1°; C4-C5-C7-O8 177°; C5-C7-O8-C9 74° | 0.82
5: C1-C2-C3-C4 -180°; C3-C4-C5-O6 -180°; C4-C5-C7-O8 -177°; C5-C7-O8-C9 -75° | 1.22

19
C=C/C=C/C(=O)COC conformer 1, 0.00 kcal/mol
C 0.229 1.020 4.113
C -0.249 0.697 2.904
C 0.605 0.466 1.759
C 0.146 0.143 0.538
C 1.088 -0.077 -0.577
O 2.295 0.020 -0.457
C 0.532 -0.444 -1.939
O -0.871 -0.517 -1.924
C -1.380 -0.862 -3.192
H -0.427 1.188 4.953
H 1.293 1.123 4.278
H -1.318 0.597 2.753
H 1.678 0.558 1.897
H -0.910 0.037 0.339
H 0.976 -1.403 -2.229
H 0.883 0.310 -2.654
H -1.108 -0.114 -3.942
H -1.001 -1.836 -3.515
H -2.461 -0.908 -3.105

19
C=C/C=C/C(=O)COC conformer 2, 0.04 kcal/mol
C -2.758 2.235 1.657
C -1.536 1.863 1.252
C -1.193 0.486 0.967
C 0.019 0.088 0.548
C 0.294 -1.341 0.284
O -0.516 -2.223 0.494
C 1.683 -1.695 -0.231
O 2.284 -0.685 -1.002
C 1.670 -0.565 -2.271
H -2.994 3.268 1.865
H -3.545 1.505 1.785
H -0.757 2.605 1.127
H -1.962 -0.267 1.100
H 0.823 0.794 0.386
H 1.607 -2.637 -0.781
H 2.326 -1.853 0.637
H 1.729 -1.508 -2.821
H 0.619 -0.275 -2.183
H 2.208 0.205 -2.815

19
C=C/C=C/C(=O)COC conformer 3, 0.43 kcal/mol
C -3.084 0.350 -1.538
C -1.794 0.651 -1.735
C -0.804 0.582 -0.679
C 0.493 0.884 -0.868
C 1.518 0.871 0.187
O 2.645 1.275 -0.041
C 1.168 0.388 1.594
O 0.478 -0.838 1.637
C 1.283 -1.907 1.183
H -3.804 0.407 -2.340
H -3.441 0.041 -0.565
H -1.452 0.959 -2.715
H -1.144 0.259 0.298
H 0.853 1.199 -1.840
H 0.521 1.128 2.068
H 2.110 0.336 2.148
H 1.567 -1.779 0.135
H 2.191 -1.992 1.786
H 0.694 -2.814 1.284

19
C=C/C=C/C(=O)COC conformer 4, 0.82 kcal/mol
C -2.228 2.974 2.021
C -1.243 2.595 1.198
C -0.867 1.209 1.012
C 0.115 0.799 0.194
C 0.453 -0.638 0.063
O -0.118 -1.510 0.684
C 1.581 -0.936 -0.912
O 1.947 -2.275 -0.998
C 0.999 -3.060 -1.698
H -2.792 2.243 2.585
H -2.489 4.014 2.149
H -0.688 3.340 0.639
H -1.410 0.454 1.572
H 0.686 1.514 -0.387
H 2.458 -0.375 -0.583
H 1.289 -0.530 -1.893
H 0.046 -3.093 -1.172
H 1.412 -4.061 -1.765
H 0.849 -2.666 -2.709